# Reaction thermochemistry, computed (gas phase, 298.15 K, ±0.6 kcal/mol)

reaction	type	ΔH (kcal/mol)	ΔG (kcal/mol)
N#CCC1C=CC=C1 + O (water) = N#CCC1C=CCC1O	addition of water to the C=C bond	-7.6	3.9